Computed enthalpies of isomers (gas phase, 298.15 K, ±0.2 kcal/mol)

**C10H14O3**

isomer                            ΔH relative to the lowest isomer listed (kcal/mol)
COC(=O)[C@@H]1CCC=C[C@H]1C(C)=O   0.0
COC(=O)[C@@H]1CCC=C[C@@H]1C(C)=O  1.0

**C7H9NO2**

isomer                      ΔH relative to the lowest isomer listed (kcal/mol)
N#CC[C@@H]1CC[C@@H](O)C1=O  0.0
N#CC[C@@H]1CC[C@H](O)C1=O   0.7

**C7H12O2**

isomer           ΔH relative to the lowest isomer listed (kcal/mol)
C=C(/C=C/CO)COC  0.0
C=C(/C=C\CO)COC  2.8